Deprotonation enthalpies (calculated, isolated molecules, 298.15 K, ±2 kJ/mol)

CN(C)c1ccc(S)[nH]1:

ion formed	atom	deprotonation enthalpy (kJ/mol)
CN(C)c1ccc([S-])[nH]1	S	1430.7
CN(C)c1ccc(S)[n-]1	N	1458.1

O=C(CCc1ccccc1)OC[N+](=O)[O-]:

ion formed	atom	deprotonation enthalpy (kJ/mol)
O=C(CCc1ccccc1)O[CH-][N+](=O)[O-]	C	1462.7
O=C([CH-]Cc1ccccc1)OC[N+](=O)[O-]	C	1470.0

CC(Br)=CCC(=O)O:

ion formed	atom	deprotonation enthalpy (kJ/mol)
CC(Br)=CCC(=O)[O-]	O	1423.3
CC(Br)=C[CH-]C(=O)O	C	1455.4

NC=CC=Nc1ccc(Cl)cc1:

ion formed	atom	deprotonation enthalpy (kJ/mol)
[NH-]C=CC=Nc1ccc(Cl)cc1	N	1453.3

CCCC(=O)OO:

ion formed	atom	deprotonation enthalpy (kJ/mol)
CCCC(=O)O[O-]	O	1484.7
CC[CH-]C(=O)OO	C	1506.4

NCB(O)O:

ion formed	atom	deprotonation enthalpy (kJ/mol)
NCB([O-])O	O	1498.0

CS(=O)(=O)CC(=O)C[N+](=O)[O-]:

ion formed	atom	deprotonation enthalpy (kJ/mol)
CS(=O)(=O)CC(=O)[CH-][N+](=O)[O-]	C	1341.1
CS(=O)(=O)[CH-]C(=O)C[N+](=O)[O-]	C	1361.3
[CH2-]S(=O)(=O)CC(=O)C[N+](=O)[O-]	C	1458.0

NNc1ncc(CO)c(S(N)(=O)=O)c1NC(=O)c1ccccc1:

ion formed	atom	deprotonation enthalpy (kJ/mol)
[NH-]S(=O)(=O)c1c(CO)cnc(NN)c1NC(=O)c1ccccc1	N	1344.2
NNc1ncc(CO)c(S(N)(=O)=O)c1[N-]C(=O)c1ccccc1	N	1352.8
N[N-]c1ncc(CO)c(S(N)(=O)=O)c1NC(=O)c1ccccc1	N	1397.7

O=C1NC(=O)C(C2CO2)N1:

ion formed	atom	deprotonation enthalpy (kJ/mol)
O=C1[N-]C(=O)C(C2CO2)N1	N	1410.5
O=C1[N-]C(C2CO2)C(=O)N1	N	1438.6
O=c1[nH]c(=O)[c-](C2CO2)[nH]1	C	1466.1